**Conformers of O=[N+]([O-])[C@]1(/C=N/O)CC[C@@H](/N=C\c2nncs2)CNC1, calculated (isolated molecules, atoms numbered as in the SMILES, hydrogens last, machine-learned potential, ±0.4 kJ/mol)**

{"conformer": "1", "shape": "O1-N2-C4-C5 -103°; N2-C4-C5-N6 129°; C5-N6-O7-H22 179°; C9-C10-N11-C12 -153°; N11-C12-C13-N14 -16°", "delta_e_kj_per_mol": 0.00}
{"conformer": "2", "shape": "O1-N2-C4-C5 150°; N2-C4-C5-N6 115°; C5-N6-O7-H22 180°; C9-C10-N11-C12 -149°; N11-C12-C13-N14 -17°", "delta_e_kj_per_mol": 1.99}
{"conformer": "3", "shape": "O1-N2-C4-C5 -44°; N2-C4-C5-N6 -94°; C5-N6-O7-H22 179°; C9-C10-N11-C12 -89°; N11-C12-C13-N14 14°", "delta_e_kj_per_mol": 4.15}
{"conformer": "4", "shape": "O1-N2-C4-C5 103°; N2-C4-C5-N6 -16°; C5-N6-O7-H22 -179°; C9-C10-N11-C12 -90°; N11-C12-C13-N14 15°", "delta_e_kj_per_mol": 5.38}
{"conformer": "5", "shape": "O1-N2-C4-C5 -98°; N2-C4-C5-N6 -133°; C5-N6-O7-H22 -178°; C9-C10-N11-C12 -94°; N11-C12-C13-N14 21°", "delta_e_kj_per_mol": 5.63}